Reaction enthalpies from bond strengths, computed (isolated molecules, 298.15 K, bond dissociation enthalpies in kcal/mol, ±0.6 kcal/mol)

CC(=O)Oc1ccc2ccc(C=O)cc2n1 + hydrogen bromide, Br → O=Cc1ccc2ccc(Br)nc2c1 + acetic acid, CC(=O)O: ΔH -1.1 kcal/mol
  broken: C-O in CC(=O)Oc1ccc2ccc(C=O)cc2n1 98.1, Br-H in hydrogen bromide, Br 87.2
  formed: C-Br in O=Cc1ccc2ccc(Br)nc2c1 77.1, O-H in acetic acid, CC(=O)O 109.3